Computed proton affinities (isolated molecules, 298.15 K, ±0.5 kcal/mol)

O=C(O)C(CCCl)C(F)(F)F

| ion formed | atom | proton affinity (kcal/mol) |
| --- | --- | --- |
| OC(=[OH+])C(CCCl)C(F)(F)F | O | 185.8 |
| O=C([OH2+])C(CCCl)C(F)(F)F | O | 169.1 |

COCOc1cccc(Br)c1

| ion formed | atom | proton affinity (kcal/mol) |
| --- | --- | --- |
| C[OH+]COc1cccc(Br)c1 | O | 187.8 |
| COC[OH+]c1cccc(Br)c1 | O | 187.4 |

C1Cc2onnc2CN1

| ion formed | atom | proton affinity (kcal/mol) |
| --- | --- | --- |
| C1Cc2onnc2C[NH2+]1 | N | 212.2 |
| C1Cc2on[nH+]c2CN1 | N | 201.4 |
| C1Cc2o[nH+]nc2CN1 | N | 196.3 |

FCOc1cccc(C2CC2)c1

| ion formed | atom | proton affinity (kcal/mol) |
| --- | --- | --- |
| FC[OH+]c1cccc(C2CC2)c1 | O | 180.7 |

CN(C)c1csc(C#N)n1

| ion formed | atom | proton affinity (kcal/mol) |
| --- | --- | --- |
| C[NH+](C)c1csc(C#N)n1 | N | 211.4 |
| CN(C)c1csc(C#N)[nH+]1 | N | 210.0 |
| CN(C)c1csc(C#[NH+])n1 | N | 194.1 |

CSc1cccc(C(=O)CC2CC2)c1

| ion formed | atom | proton affinity (kcal/mol) |
| --- | --- | --- |
| CSc1cccc(C(=[OH+])CC2CC2)c1 | O | 213.2 |
| C[SH+]c1cccc(C(=O)CC2CC2)c1 | S | 200.0 |